**Bonds broken and formed, computed (gas phase, 298.15 K, bond dissociation enthalpies in kcal/mol, from a machine-learned potential, ±0.5 kcal/mol)**

CSc1cc(C(N)=O)on1 + hydrogen chloride (Cl) -> NC(=O)Cl + CSc1ccon1; broken C-C in CSc1cc(C(N)=O)on1 106.8, Cl-H in hydrogen chloride (Cl) 103.0; formed C-Cl in NC(=O)Cl 84.4, C-H in CSc1ccon1 118.3; ΔH 209.8 - 202.7 = 7.1 kcal/mol